Molecules in contact, calculated (isolated molecules, best geometry found, against the relaxed molecules far apart, from a machine-learned potential, ±0.4 kJ/mol):

pair                                                interaction energy (kJ/mol)  closest contact
Cl (hydrogen chloride) with C1CCCC1 (cyclopentane)  -8                           H···H 2.12 Å
CC (ethane) with COC=O (methyl formate)             -8                           H···H 2.52 Å

17
Cl and C1CCCC1, interaction energy -8 kJ/mol
Cl -3.225 1.039 -0.912
H -1.950 1.103 -0.871
C 0.632 0.707 -0.809
C 0.382 -0.800 -0.981
C 0.553 -1.363 0.428
C -0.143 -0.314 1.292
C 0.289 1.024 0.671
H 0.056 1.304 -1.517
H 1.679 0.936 -1.005
H 1.046 -1.254 -1.714
H -0.643 -0.981 -1.313
H 0.136 -2.362 0.544
H 1.615 -1.410 0.683
H 0.110 -0.385 2.348
H -1.225 -0.439 1.205
H 1.171 1.406 1.182
H -0.482 1.788 0.771

16
CC and COC=O, interaction energy -8 kJ/mol
C 1.041 -0.368 -1.498
C 1.985 -0.190 -0.317
H 0.150 0.251 -1.395
H 1.522 -0.094 -2.436
H 0.715 -1.404 -1.584
H 2.882 -0.794 -0.438
H 1.507 -0.491 0.613
H 2.300 0.848 -0.217
C -1.404 1.285 1.093
O -2.102 0.276 0.350
C -1.715 -0.972 0.616
O -0.869 -1.286 1.407
H -1.552 1.136 2.159
H -0.341 1.247 0.870
H -1.831 2.228 0.773
H -2.288 -1.672 0.002